Reaction energies (computed, gas phase, 298.15 K, from a machine-learned potential, ±0.8 kcal/mol):

{"reaction": "CN(C)c1cncc(S(C)(=O)=O)c1 + chlorine (ClCl) -> CN(C)c1cc(S(C)(=O)=O)cnc1Cl + hydrogen chloride (Cl)", "delta_h_kcal_per_mol": -28.2}
{"reaction": "CN(C)c1cncc(S(C)(=O)=O)c1 + nitric acid (O[N+](=O)[O-]) -> CN(C)c1cncc(S(C)(=O)=O)c1[N+](=O)[O-] + water (O)", "delta_h_kcal_per_mol": -18.3}
{"reaction": "CN(C)c1cncc(S(C)(=O)=O)c1 + nitric acid (O[N+](=O)[O-]) -> CN(C)c1cnc([N+](=O)[O-])c(S(C)(=O)=O)c1 + water (O)", "delta_h_kcal_per_mol": -24.9}
{"reaction": "CN(C)c1cncc(S(C)(=O)=O)c1 + chlorine (ClCl) -> CN(C)c1cncc(S(=O)(=O)CCl)c1 + hydrogen chloride (Cl)", "delta_h_kcal_per_mol": -23.4}
{"reaction": "CN(C)c1cncc(S)c1 + nitric acid (O[N+](=O)[O-]) -> CN(C)c1cc(S)cnc1[N+](=O)[O-] + water (O)", "delta_h_kcal_per_mol": -24.8}
{"reaction": "CN(C)c1cncc(S)c1 + chlorine (ClCl) -> CN(C)c1cc(S)cnc1Cl + hydrogen chloride (Cl)", "delta_h_kcal_per_mol": -28.6}
{"reaction": "CN(C)c1cncc(S)c1 + nitric acid (O[N+](=O)[O-]) -> CN(C)c1cnc([N+](=O)[O-])c(S)c1 + water (O)", "delta_h_kcal_per_mol": -28.6}
{"reaction": "CN(C)c1cncc(S)c1 + chlorine (ClCl) -> CN(C)c1cncc(S)c1Cl + hydrogen chloride (Cl)", "delta_h_kcal_per_mol": -26.8}